Reaction enthalpies from bond strengths, calculated (isolated molecules, 298.15 K, bond dissociation enthalpies in kJ/mol, ±2 kJ/mol)

CSCC(C)CC(C)C + hydrogen bromide, Br → CSCC(C)CBr + propane, CCC; broken C-C in CSCC(C)CC(C)C 365.5, Br-H in hydrogen bromide, Br 364.7; formed C-Br in CSCC(C)CBr 302.0, C-H in propane, CCC 411.8; ΔH 730.2 - 713.8 = 16.4 kJ/mol

CSCC(C)CS + hydrogen fluoride, F → CC(F)CS + dimethyl sulfide, CSC; broken C-C in CSCC(C)CS 335.2, F-H in hydrogen fluoride, F 570.3; formed C-F in CC(F)CS 476.3, C-H in dimethyl sulfide, CSC 391.1; ΔH 905.5 - 867.4 = 38.1 kJ/mol